**Computed proton affinities (isolated molecules, 298.15 K, from a machine-learned potential, ±1.9 kJ/mol)**

**CC(=O)CNC(C)=O**

| ion formed | atom | proton affinity (kJ/mol) |
| --- | --- | --- |
| CC(=O)CNC(C)=[OH+] | O | 899 |

**OCCCC=NO**

| ion formed | atom | proton affinity (kJ/mol) |
| --- | --- | --- |
| OCCCC=[NH+]O | N | 901 |
| OCCCC=N[OH2+] | O | 777 |

**CC(C)(C)c1csnn1**

| ion formed | atom | proton affinity (kJ/mol) |
| --- | --- | --- |
| CC(C)(C)c1csn[nH+]1 | N | 895 |
| CC(C)(C)c1cs[nH+]n1 | N | 866 |

**NCC=CC[N+](=O)[O-]**

| ion formed | atom | proton affinity (kJ/mol) |
| --- | --- | --- |
| [NH3+]CC=CC[N+](=O)[O-] | N | 924 |